Torsional energies, computed (gas phase, the rest relaxed at each angle, atoms numbered as in the SMILES, hydrogens last, ±0.004 eV)

CC=C=COc1ccccc1

C4-O5-C6-C7 angle (degrees)	relative energy (eV)
0	0.023
15	0.001
30	0.000
45	0.021
60	0.055
75	0.087
90	0.103
105	0.091
120	0.061
135	0.026
150	0.002
165	0.000
180	0.022
195	0.000
210	0.002
225	0.026
240	0.061
255	0.091
270	0.103
285	0.087
300	0.055
315	0.021
330	0.000
345	0.001

N#CCS(=O)(=O)O

C2-C3-S4-O5 angle (degrees)	relative energy (eV)
0	0.207
15	0.168
30	0.114
45	0.075
60	0.069
75	0.097
90	0.130
105	0.171
120	0.155
135	0.100
150	0.036
165	0.000
180	0.008
195	0.000
210	0.036
225	0.100
240	0.155
255	0.171
270	0.130
285	0.097
300	0.069
315	0.075
330	0.114
345	0.168